Computed forces (±0.009 eV/Å), one bond to hydrogen stretched or pressed. Atoms in the order of the SMILES, hydrogens last

molecule                            bond     relaxed length (Å)  length (Å)  force on H, away from its neighbour (eV/Å)  energy above the relaxed shape (eV)
C=C/C=C(\C(=O)S(C)(=O)=O)[S@](C)=O  C12–H21  1.087               1.195       -2.713                                      0.162
C=CC/C=C/[C@H]1C[C@@H]1CO           C6–H18   1.085               1.303       -3.965                                      0.530
CC[C@H]1C[C@@H]1OC(C)=O             C5–H18   1.081               1.404       -4.662                                      1.029
C=C[C@H](N/C=C/C(=O)OC)OC           C2–H15   1.082               1.299       -4.145                                      0.548
C=C[C@H](O/C=C\c1cccs1)[C@@H]1CO1   C3–H18   1.096               1.425       -4.154                                      0.933
N#Cc1ccc(-c2ccncc2)cc1              C11–H19  1.083               1.299       -4.123                                      0.545